Conformers, computed (isolated molecules, atoms numbered as in the SMILES, hydrogens last, ±0.4 kJ/mol)

CO[C@@H]1C[N@@]1C1CCC1:

conformer,shape,energy above the lowest (kJ/mol)
1,C1-O2-C3-C4 145°; C4-N5-C6-C7 163°,0.00
2,C1-O2-C3-C4 144°; C4-N5-C6-C7 -98°,2.75
3,C1-O2-C3-C4 -87°; C4-N5-C6-C7 -97°,8.50

O=C(CCc1ccccc1)SCBr:

conformer,shape,energy above the lowest (kJ/mol)
1,O1-C2-C3-C4 -41°; C2-C3-C4-C5 -66°; C3-C4-C5-C6 -81°; O1-C2-S11-C12 -4°; C2-S11-C12-Br13 -88°,0.00
2,O1-C2-C3-C4 -41°; C2-C3-C4-C5 -67°; C3-C4-C5-C6 -83°; O1-C2-S11-C12 -4°; C2-S11-C12-Br13 -87°,0.00
3,O1-C2-C3-C4 -106°; C2-C3-C4-C5 59°; C3-C4-C5-C6 -98°; O1-C2-S11-C12 5°; C2-S11-C12-Br13 88°,2.80
4,O1-C2-C3-C4 -48°; C2-C3-C4-C5 -65°; C3-C4-C5-C6 97°; O1-C2-S11-C12 -1°; C2-S11-C12-Br13 -180°,6.35

C/N=C(/Cc1ccc(F)cc1)[S@@](C)=O:

conformer,shape,energy above the lowest (kJ/mol)
1,N2-C3-C4-C5 -101°; C3-C4-C5-C6 71°; N2-C3-S12-C13 82°,0.00
2,N2-C3-C4-C5 86°; C3-C4-C5-C6 -81°; N2-C3-S12-C13 81°,5.25

C/N=C(\Cc1ccc(F)cc1)[S@@](C)=O:

conformer,shape,energy above the lowest (kJ/mol)
1,N2-C3-C4-C5 -94°; C3-C4-C5-C6 83°; N2-C3-S12-C13 75°,0.00
2,N2-C3-C4-C5 -89°; C3-C4-C5-C6 92°; N2-C3-S12-C13 70°,0.00
3,N2-C3-C4-C5 -97°; C3-C4-C5-C6 79°; N2-C3-S12-C13 77°,0.16
4,N2-C3-C4-C5 -86°; C3-C4-C5-C6 -82°; N2-C3-S12-C13 66°,0.18
5,N2-C3-C4-C5 84°; C3-C4-C5-C6 -98°; N2-C3-S12-C13 70°,2.13

CN(C)CCCO[C@@H]1CCO[C@H](C#Cc2nnno2)S1:

conformer,shape,energy above the lowest (kJ/mol)
1,C1-N2-C4-C5 -173°; N2-C4-C5-C6 -104°; C4-C5-C6-O7 -68°; C5-C6-O7-C8 174°; C6-O7-C8-C9 -175°; O7 on C8 axial; C13 on C12 axial,0.00
2,C1-N2-C4-C5 64°; N2-C4-C5-C6 171°; C4-C5-C6-O7 -56°; C5-C6-O7-C8 -129°; C6-O7-C8-C9 -162°,6.04
3,C1-N2-C4-C5 -68°; N2-C4-C5-C6 -49°; C4-C5-C6-O7 -57°; C5-C6-O7-C8 142°; C6-O7-C8-C9 -171°,11.25
4,C1-N2-C4-C5 -173°; N2-C4-C5-C6 54°; C4-C5-C6-O7 178°; C5-C6-O7-C8 178°; C6-O7-C8-C9 -162°,21.67

O=C(O)C[C@@H]([SiH3])CO:

conformer,shape,energy above the lowest (kJ/mol)
1,O1-C2-O3-H9 1°; O1-C2-C4-C5 -13°; C2-C4-C5-Si6 157°; C4-C5-C7-O8 49°; C5-C7-O8-H18 46°; hydrogen bond O8-H···O1 2.22 Å,0.00
2,O1-C2-O3-H9 1°; O1-C2-C4-C5 -75°; C2-C4-C5-Si6 -73°; C4-C5-C7-O8 46°; C5-C7-O8-H18 -82°; hydrogen bond O8-H···O1 2.14 Å,2.45
3,O1-C2-O3-H9 0°; O1-C2-C4-C5 84°; C2-C4-C5-Si6 -172°; C4-C5-C7-O8 -53°; C5-C7-O8-H18 81°; hydrogen bond O8-H···O1 2.17 Å,2.69
4,O1-C2-O3-H9 1°; O1-C2-C4-C5 13°; C2-C4-C5-Si6 74°; C4-C5-C7-O8 62°; C5-C7-O8-H18 -178°,6.75
5,O1-C2-O3-H9 0°; O1-C2-C4-C5 84°; C2-C4-C5-Si6 -69°; C4-C5-C7-O8 52°; C5-C7-O8-H18 -81°,7.02

18
O=C(O)C[C@@H]([SiH3])CO conformer 1, 0.00 kJ/mol
O 1.0151 0.5085 -2.2147
C 0.6547 1.2889 -1.3688
O 0.5624 2.6094 -1.6010
C 0.3075 0.9539 0.0582
C 0.1447 -0.5447 0.3044
Si 0.4147 -0.9613 2.1171
C -1.2179 -1.0466 -0.1677
O -1.5530 -0.6253 -1.4780
H 0.8192 2.7436 -2.5221
H -0.5978 1.5014 0.3232
H 1.1120 1.3820 0.6634
H 0.9240 -1.0662 -0.2614
H -0.5851 -0.2529 2.9439
H 1.7647 -0.5207 2.5214
H 0.2825 -2.4139 2.3423
H -2.0071 -0.6458 0.4717
H -1.2527 -2.1377 -0.0907
H -0.7877 -0.7726 -2.0414

18
O=C(O)C[C@@H]([SiH3])CO conformer 2, 2.45 kJ/mol
O 0.0467 -1.5602 -1.7534
C 0.6296 -1.4351 -0.7021
O 1.9645 -1.5494 -0.6055
C -0.0322 -1.1145 0.6070
C -0.4664 0.3653 0.6911
Si 0.9753 1.5543 0.9264
C -1.3256 0.7894 -0.5055
O -2.3446 -0.1417 -0.8138
H 2.2930 -1.7205 -1.4981
H -0.9204 -1.7409 0.6719
H 0.6385 -1.3659 1.4256
H -1.0849 0.4422 1.5903
H 1.8502 1.5352 -0.2638
H 1.7628 1.1619 2.1116
H 0.4553 2.9235 1.1134
H -1.8187 1.7322 -0.2714
H -0.6960 0.9571 -1.3845
H -1.9272 -0.8326 -1.3393

18
O=C(O)C[C@@H]([SiH3])CO conformer 3, 2.69 kJ/mol
O 0.5235 -2.2171 -1.1928
C 0.0427 -1.1752 -1.5719
O 0.2643 -0.6902 -2.8053
C -0.7984 -0.2677 -0.7233
C 0.0833 0.6689 0.1308
Si -1.0026 1.6128 1.3462
C 1.2117 -0.0895 0.8422
O 0.7347 -1.1951 1.5836
H 0.8472 -1.3211 -3.2475
H -1.3931 -0.9054 -0.0710
H -1.4649 0.3156 -1.3551
H 0.5500 1.4095 -0.5279
H -0.1583 2.4928 2.1784
H -1.7542 0.6799 2.2047
H -1.9664 2.4394 0.5887
H 1.9622 -0.4165 0.1169
H 1.7128 0.5725 1.5485
H 0.6053 -1.9135 0.9550

18
O=C(O)C[C@@H]([SiH3])CO conformer 4, 6.75 kJ/mol
O 1.5714 0.4142 -2.0399
C 0.6555 1.0953 -1.6593
O 0.4062 2.3214 -2.1652
C -0.3574 0.7124 -0.6186
C 0.0339 -0.5364 0.1693
Si 1.4223 -0.2068 1.3972
C -1.1734 -1.1107 0.8871
O -2.1378 -1.4835 -0.0916
H 1.0714 2.4705 -2.8486
H -1.2956 0.5362 -1.1499
H -0.5312 1.5749 0.0289
H 0.3933 -1.2874 -0.5384
H 0.8761 0.5950 2.5160
H 2.5179 0.5493 0.7666
H 1.9352 -1.4803 1.9401
H -0.8791 -1.9820 1.4797
H -1.5938 -0.3637 1.5692
H -2.9150 -1.8185 0.3576